**Calculated electron affinities of radicals (isolated molecules, 298.15 K, from a machine-learned potential, ±0.5 kcal/mol)**

| radical | anion | electron affinity (kcal/mol) |
| --- | --- | --- |
| [NH]c1nncnc1O | [NH-]c1nncnc1O | 67.3 |
| Nc1nncnc1[O] | Nc1nncnc1[O-] | 76.1 |